Bond dissociation enthalpy by substituent (calculated, isolated molecules, 298.15 K, machine-learned potential, ±2 kJ/mol):

{"substituent": "methoxycarbonyl", "molecule": "COC(=O)CNC(=O)COC(C)=O", "product": "COC(=O)[CH]NC(=O)COC(C)=O + [H]", "bond_dissociation_enthalpy_kj_per_mol": 354.1}
{"substituent": "cyano", "molecule": "CC(=O)OCC(=O)NCC#N", "product": "CC(=O)OCC(=O)N[CH]C#N + [H]", "bond_dissociation_enthalpy_kj_per_mol": 354.9}
{"substituent": "dihydroxyboryl", "molecule": "CC(=O)OCC(=O)NCB(O)O", "product": "CC(=O)OCC(=O)N[CH]B(O)O + [H]", "bond_dissociation_enthalpy_kj_per_mol": 359.7}
{"substituent": "aminomethyl", "molecule": "CC(=O)OCC(=O)NCCN", "product": "CC(=O)OCC(=O)N[CH]CN + [H]", "bond_dissociation_enthalpy_kj_per_mol": 387.6}
{"substituent": "cyclopropyl", "molecule": "CC(=O)OCC(=O)NCC1CC1", "product": "CC(=O)OCC(=O)N[CH]C1CC1 + [H]", "bond_dissociation_enthalpy_kj_per_mol": 387.7}
{"substituent": "isopropyl", "molecule": "CC(=O)OCC(=O)NCC(C)C", "product": "CC(=O)OCC(=O)N[CH]C(C)C + [H]", "bond_dissociation_enthalpy_kj_per_mol": 391.7}
{"substituent": "amino", "molecule": "CC(=O)OCC(=O)NCN", "product": "CC(=O)OCC(=O)N[CH]N + [H]", "bond_dissociation_enthalpy_kj_per_mol": 392.5}
{"substituent": "acetamido", "molecule": "CC(=O)NCNC(=O)COC(C)=O", "product": "CC(=O)N[CH]NC(=O)COC(C)=O + [H]", "bond_dissociation_enthalpy_kj_per_mol": 393.1}
{"substituent": "tert-butyl", "molecule": "CC(=O)OCC(=O)NCC(C)(C)C", "product": "CC(=O)OCC(=O)N[CH]C(C)(C)C + [H]", "bond_dissociation_enthalpy_kj_per_mol": 393.9}
{"substituent": "hydroxymethyl", "molecule": "CC(=O)OCC(=O)NCCO", "product": "CC(=O)OCC(=O)N[CH]CO + [H]", "bond_dissociation_enthalpy_kj_per_mol": 395.0}
{"substituent": "methoxy", "molecule": "COCNC(=O)COC(C)=O", "product": "CO[CH]NC(=O)COC(C)=O + [H]", "bond_dissociation_enthalpy_kj_per_mol": 395.8}
{"substituent": "fluoro", "molecule": "CC(=O)OCC(=O)NCF", "product": "CC(=O)OCC(=O)N[CH]F + [H]", "bond_dissociation_enthalpy_kj_per_mol": 414.4}

{"substituent": "acetamido", "molecule": "CC(=O)NCC(N)CO", "product": "CC(=O)NCC([NH])CO + [H]", "bond_dissociation_enthalpy_kj_per_mol": 412.8}
{"substituent": "phenyl", "molecule": "NC(CO)Cc1ccccc1", "product": "[NH]C(CO)Cc1ccccc1 + [H]", "bond_dissociation_enthalpy_kj_per_mol": 422.2}
{"substituent": "H", "molecule": "CC(N)CO", "product": "CC([NH])CO + [H]", "bond_dissociation_enthalpy_kj_per_mol": 422.3}
{"substituent": "methylsulfonyl", "molecule": "CS(=O)(=O)CC(N)CO", "product": "CS(=O)(=O)CC([NH])CO + [H]", "bond_dissociation_enthalpy_kj_per_mol": 422.5}
{"substituent": "amino", "molecule": "NCC(N)CO", "product": "[NH]C(CN)CO + [H]", "bond_dissociation_enthalpy_kj_per_mol": 423.7}
{"substituent": "methoxycarbonyl", "molecule": "COC(=O)CC(N)CO", "product": "COC(=O)CC([NH])CO + [H]", "bond_dissociation_enthalpy_kj_per_mol": 424.3}
{"substituent": "carboxy", "molecule": "NC(CO)CC(=O)O", "product": "[NH]C(CO)CC(=O)O + [H]", "bond_dissociation_enthalpy_kj_per_mol": 424.8}
{"substituent": "tert-butyl", "molecule": "CC(C)(C)CC(N)CO", "product": "CC(C)(C)CC([NH])CO + [H]", "bond_dissociation_enthalpy_kj_per_mol": 424.8}
{"substituent": "benzyl", "molecule": "NC(CO)CCc1ccccc1", "product": "[NH]C(CO)CCc1ccccc1 + [H]", "bond_dissociation_enthalpy_kj_per_mol": 425.6}
{"substituent": "carbamoyl", "molecule": "NC(=O)CC(N)CO", "product": "[NH]C(CO)CC(N)=O + [H]", "bond_dissociation_enthalpy_kj_per_mol": 425.7}
{"substituent": "bromo", "molecule": "NC(CO)CBr", "product": "[NH]C(CO)CBr + [H]", "bond_dissociation_enthalpy_kj_per_mol": 426.4}
{"substituent": "ethynyl", "molecule": "C#CCC(N)CO", "product": "C#CCC([NH])CO + [H]", "bond_dissociation_enthalpy_kj_per_mol": 429.9}

{"substituent": "amino", "molecule": "Nc1cccc(C(=O)NCc2ccccc2)c1", "product": "Nc1c[c]cc(C(=O)NCc2ccccc2)c1 + [H]", "bond_dissociation_enthalpy_kj_per_mol": 471.2}
{"substituent": "methyl", "molecule": "Cc1cccc(C(=O)NCc2ccccc2)c1", "product": "Cc1c[c]cc(C(=O)NCc2ccccc2)c1 + [H]", "bond_dissociation_enthalpy_kj_per_mol": 471.2}
{"substituent": "ethyl", "molecule": "CCc1cccc(C(=O)NCc2ccccc2)c1", "product": "CCc1c[c]cc(C(=O)NCc2ccccc2)c1 + [H]", "bond_dissociation_enthalpy_kj_per_mol": 471.2}
{"substituent": "hydroxymethyl", "molecule": "O=C(NCc1ccccc1)c1cccc(CO)c1", "product": "O=C(NCc1ccccc1)c1c[c]cc(CO)c1 + [H]", "bond_dissociation_enthalpy_kj_per_mol": 471.5}
{"substituent": "vinyl", "molecule": "C=Cc1cccc(C(=O)NCc2ccccc2)c1", "product": "C=Cc1c[c]cc(C(=O)NCc2ccccc2)c1 + [H]", "bond_dissociation_enthalpy_kj_per_mol": 471.8}
{"substituent": "methoxy", "molecule": "COc1cccc(C(=O)NCc2ccccc2)c1", "product": "COc1c[c]cc(C(=O)NCc2ccccc2)c1 + [H]", "bond_dissociation_enthalpy_kj_per_mol": 471.8}
{"substituent": "mercapto", "molecule": "O=C(NCc1ccccc1)c1cccc(S)c1", "product": "O=C(NCc1ccccc1)c1c[c]cc(S)c1 + [H]", "bond_dissociation_enthalpy_kj_per_mol": 472.2}
{"substituent": "hydroxy", "molecule": "O=C(NCc1ccccc1)c1cccc(O)c1", "product": "O=C(NCc1ccccc1)c1c[c]cc(O)c1 + [H]", "bond_dissociation_enthalpy_kj_per_mol": 472.3}
{"substituent": "formyl", "molecule": "O=Cc1cccc(C(=O)NCc2ccccc2)c1", "product": "O=Cc1c[c]cc(C(=O)NCc2ccccc2)c1 + [H]", "bond_dissociation_enthalpy_kj_per_mol": 472.7}
{"substituent": "chloro", "molecule": "O=C(NCc1ccccc1)c1cccc(Cl)c1", "product": "O=C(NCc1ccccc1)c1c[c]cc(Cl)c1 + [H]", "bond_dissociation_enthalpy_kj_per_mol": 472.7}
{"substituent": "fluoro", "molecule": "O=C(NCc1ccccc1)c1cccc(F)c1", "product": "O=C(NCc1ccccc1)c1c[c]cc(F)c1 + [H]", "bond_dissociation_enthalpy_kj_per_mol": 473.4}
{"substituent": "cyano", "molecule": "N#Cc1cccc(C(=O)NCc2ccccc2)c1", "product": "N#Cc1c[c]cc(C(=O)NCc2ccccc2)c1 + [H]", "bond_dissociation_enthalpy_kj_per_mol": 474.9}